Electron affinities of radicals (computed, isolated molecules, 298.15 K, machine-learned potential, ±0.02 eV):

{"radical": "N#C[C]1CC(B(O)O)N1", "anion": "N#C[C-]1CC(B(O)O)N1", "electron_affinity_ev": 1.195}
{"radical": "N#CC1CC(B([O])O)N1", "anion": "N#CC1CC(B([O-])O)N1", "electron_affinity_ev": 3.593}